Conformers of CC(=O)Oc1ncc(CO)cn1, computed (isolated molecules, atoms numbered as in the SMILES, hydrogens last, from a machine-learned potential, ±0.4 kJ/mol)

conformer: shape | relative energy (kJ/mol)
1: C1-C2-O4-C5 -180°; C2-O4-C5-N6 -92°; C7-C8-C9-O10 49°; C8-C9-O10-H19 60° | 0.00
2: C1-C2-O4-C5 180°; C2-O4-C5-N6 -91°; C7-C8-C9-O10 -125°; C8-C9-O10-H19 60° | 0.41
3: C1-C2-O4-C5 179°; C2-O4-C5-N6 -89°; C7-C8-C9-O10 -153°; C8-C9-O10-H19 -174° | 2.47
4: C1-C2-O4-C5 32°; C2-O4-C5-N6 37°; C7-C8-C9-O10 50°; C8-C9-O10-H19 61° | 15.38